# Calculated bond strengths (isolated molecules, 298.15 K, ±1.8 kJ/mol)

## CN=CCC(F)F

bond	radicals formed	bond dissociation enthalpy (kJ/mol)
C-N	methyl radical, [CH3] + [N]=CCC(F)F	316
C-C	[CH]=NC + [CH2]C(F)F	383
C-C	[CH2]C=NC + F[CH]F	351
C-F	CN=CC[CH]F + fluorine atom, [F]	509
C-H	[CH2]N=CCC(F)F + hydrogen atom, [H]	375
C-H	CN=[C]CC(F)F + hydrogen atom, [H]	407
C-H	CN=C[CH]C(F)F + hydrogen atom, [H]	387
C-H	CN=CC[C](F)F + hydrogen atom, [H]	426

## CN=CCC(N)=O

bond	radicals formed	bond dissociation enthalpy (kJ/mol)
C-N	methyl radical, [CH3] + [N]=CCC(N)=O	321
C-C	[CH]=NC + [CH2]C(N)=O	368
C-C	[CH2]C=NC + N[C]=O	324
C-N	CN=CC[C]=O + amino radical, [NH2]	422
C-H	[CH2]N=CCC(N)=O + hydrogen atom, [H]	374
C-H	CN=[C]CC(N)=O + hydrogen atom, [H]	406
C-H	CN=C[CH]C(N)=O + hydrogen atom, [H]	359
N-H	CN=CCC([NH])=O + hydrogen atom, [H]	477

## CN=CCC1CO1

bond	radicals formed	bond dissociation enthalpy (kJ/mol)
C-N	methyl radical, [CH3] + [N]=CCC1CO1	312
C-C	[CH]=NC + [CH2]C1CO1	366
C-C	[CH2]C=NC + [CH]1CO1	354
C-H	[CH2]N=CCC1CO1 + hydrogen atom, [H]	372
C-H	CN=[C]CC1CO1 + hydrogen atom, [H]	405
C-H	CN=C[CH]C1CO1 + hydrogen atom, [H]	362
C-H	CN=CC[C]1CO1 + hydrogen atom, [H]	432
C-H	CN=CCC1[CH]O1 + hydrogen atom, [H]	435

## CN=CCC=O

bond	radicals formed	bond dissociation enthalpy (kJ/mol)
C-N	methyl radical, [CH3] + [N]=CCC=O	314
C-C	[CH]=NC + [CH2]C=O	344
C-C	[CH2]C=NC + formyl radical, [CH]=O	299
C-H	[CH2]N=CCC=O + hydrogen atom, [H]	373
C-H	CN=[C]CC=O + hydrogen atom, [H]	405
C-H	CN=C[CH]C=O + hydrogen atom, [H]	352
C-H	CN=CC[C]=O + hydrogen atom, [H]	373

## CN=CCCC#N

bond	radicals formed	bond dissociation enthalpy (kJ/mol)
C-N	methyl radical, [CH3] + [N]=CCCC#N	318
C-C	[CH]=NC + [CH2]CC#N	385
C-C	[CH2]C=NC + [CH2]C#N	305
C-C	[CH2]CC=NC + [C]#N	512
C-H	[CH2]N=CCCC#N + hydrogen atom, [H]	375
C-H	CN=[C]CCC#N + hydrogen atom, [H]	408
C-H	CN=C[CH]CC#N + hydrogen atom, [H]	374
C-H	CN=CC[CH]C#N + hydrogen atom, [H]	397

## CN=CCCC(=O)O

bond	radicals formed	bond dissociation enthalpy (kJ/mol)
C-N	methyl radical, [CH3] + [N]=CCCC(=O)O	315
C-C	[CH]=NC + [CH2]CC(=O)O	380
C-C	[CH2]C=NC + [CH2]C(=O)O	318
C-C	[CH2]CC=NC + O=[C]O	396
C-O	CN=CCC[C]=O + hydroxyl radical, [OH]	459
C-H	[CH2]N=CCCC(=O)O + hydrogen atom, [H]	378
C-H	CN=[C]CCC(=O)O + hydrogen atom, [H]	407
C-H	CN=C[CH]CC(=O)O + hydrogen atom, [H]	366
C-H	CN=CC[CH]C(=O)O + hydrogen atom, [H]	397
O-H	CN=CCCC([O])=O + hydrogen atom, [H]	457

## CN=CCCC(C)=O

bond	radicals formed	bond dissociation enthalpy (kJ/mol)
C-N	methyl radical, [CH3] + CC(=O)CCC=[N]	317
C-C	[CH]=NC + [CH2]CC(C)=O	384
C-C	[CH2]C=NC + [CH2]C(C)=O	314
C-C	[CH2]CC=NC + acetyl radical, C[C]=O	361
C-C	CN=CCC[C]=O + methyl radical, [CH3]	358
C-H	[CH2]N=CCCC(C)=O + hydrogen atom, [H]	379
C-H	CN=[C]CCC(C)=O + hydrogen atom, [H]	411
C-H	CN=C[CH]CC(C)=O + hydrogen atom, [H]	373
C-H	CN=CC[CH]C(C)=O + hydrogen atom, [H]	392
C-H	[CH2]C(=O)CCC=NC + hydrogen atom, [H]	405

## CN=CCCN

bond	radicals formed	bond dissociation enthalpy (kJ/mol)
C-N	methyl radical, [CH3] + [N]=CCCN	313
C-C	[CH]=NC + [CH2]CN	383
C-C	[CH2]C=NC + [CH2]N	303
C-N	[CH2]CC=NC + amino radical, [NH2]	366
C-H	[CH2]N=CCCN + hydrogen atom, [H]	374
C-H	CN=[C]CCN + hydrogen atom, [H]	406
C-H	CN=C[CH]CN + hydrogen atom, [H]	373
C-H	CN=CC[CH]N + hydrogen atom, [H]	389
N-H	CN=CCC[NH] + hydrogen atom, [H]	422